Conformers (computed, isolated molecules, atoms numbered as in the SMILES, hydrogens last, machine-learned potential, ±0.4 kJ/mol)

C1C[C@@H]2CN[C@@H]3SCSC[C@@]23CN1:

conformer  shape                                                                                                                ΔE (kJ/mol)
1          C4 on C3 axial; C10 on C11 axial; C6 on C11 equatorial; N5 on C6 equatorial; C12 on C11 axial; C3 on C11 equatorial  0.00
2          differs in other angles                                                                                              12.08
3          differs in other angles                                                                                              17.32
4          differs in other angles                                                                                              21.15
5          differs in other angles                                                                                              24.30

C1C[C@@H]2CN[C@H]3SCSC[C@@]23CN1:

conformer  shape                                                                                                                ΔE (kJ/mol)
1          C4 on C3 equatorial; C10 on C11 equatorial; C6 on C11 axial; N5 on C6 axial; C12 on C11 axial; C3 on C11 equatorial  0.00
2          differs in other angles                                                                                              2.41
3          differs in other angles                                                                                              10.66
4          differs in other angles                                                                                              13.74

C1C[C@@H]2CNC[C@@H](O[C@H]3SCN[C@@H]4CCC[C@H]43)[C@@H]2C1:

conformer  shape                                                                                                                                                     ΔE (kJ/mol)
1          C6-C7-O8-C9 -155°; C7-O8-C9-S10 76°; C2 on C3 equatorial; O8 on C7 axial; C19 on C18 axial; O8 on C9 axial; C14 on C13 equatorial; C16 on C17 equatorial  0.00
2          C6-C7-O8-C9 -65°; C7-O8-C9-S10 101°; C2 on C3 equatorial; O8 on C7 axial; C19 on C18 axial; O8 on C9 axial; C14 on C13 equatorial; C16 on C17 equatorial  3.82
3          C6-C7-O8-C9 -155°; C7-O8-C9-S10 76°; C2 on C3 equatorial; O8 on C7 axial; C19 on C18 axial; O8 on C9 axial; C14 on C13 equatorial; C16 on C17 equatorial  10.67
4          C6-C7-O8-C9 -70°; C7-O8-C9-S10 100°                                                                                                                       25.12

C1C[C@@H]2CNC[C@H](O[C@@H]3SCN[C@@H]4CCC[C@H]34)[C@H]2C1:

conformer  shape                                                                                                                                                               ΔE (kJ/mol)
1          C6-C7-O8-C9 142°; C7-O8-C9-S10 -78°; C2 on C3 equatorial; O8 on C7 equatorial; C19 on C18 equatorial; O8 on C9 equatorial; C14 on C13 equatorial; C16 on C17 axial  0.00
2          C6-C7-O8-C9 84°; C7-O8-C9-S10 -90°; C2 on C3 equatorial; O8 on C7 equatorial; C19 on C18 equatorial; O8 on C9 equatorial; C14 on C13 equatorial; C16 on C17 axial   2.69
3          C6-C7-O8-C9 99°; C7-O8-C9-S10 -78°; C2 on C3 equatorial; O8 on C7 equatorial; C19 on C18 equatorial; O8 on C9 equatorial; C14 on C13 equatorial; C16 on C17 axial   11.58
4          C6-C7-O8-C9 113°; C7-O8-C9-S10 67°; C2 on C3 equatorial; O8 on C7 equatorial; C19 on C18 equatorial; O8 on C9 equatorial; C14 on C13 equatorial; C16 on C17 axial   15.33
5          C6-C7-O8-C9 179°; C7-O8-C9-S10 -67°                                                                                                                                 17.84

C1C[C@@H]2CNC[C@@H]2[C@@H](CS[C@@H]2CC[C@@H]3NCC[C@H]32)CN1:

conformer  shape                                                        ΔE (kJ/mol)
1          C7-C8-C9-S10 55°; C8-C9-S10-C11 178°; C9-S10-C11-C12 -68°    0.00
2          C7-C8-C9-S10 -177°; C8-C9-S10-C11 179°; C9-S10-C11-C12 -67°  0.49
3          C7-C8-C9-S10 57°; C8-C9-S10-C11 -168°; C9-S10-C11-C12 66°    1.92
4          C7-C8-C9-S10 -53°; C8-C9-S10-C11 -63°; C9-S10-C11-C12 -63°   2.08
5          C7-C8-C9-S10 -168°; C8-C9-S10-C11 78°; C9-S10-C11-C12 -82°   5.26

C1C[C@@H]2CNC[C@@H]2[C@H](CS[C@@H]2CC[C@H]3NCC[C@H]32)CN1:

conformer  shape                                                         ΔE (kJ/mol)
1          C7-C8-C9-S10 159°; C8-C9-S10-C11 -69°; C9-S10-C11-C12 -58°    0.00
2          C7-C8-C9-S10 169°; C8-C9-S10-C11 -164°; C9-S10-C11-C12 -63°   5.74
3          C7-C8-C9-S10 54°; C8-C9-S10-C11 60°; C9-S10-C11-C12 -91°      7.29
4          C7-C8-C9-S10 58°; C8-C9-S10-C11 179°; C9-S10-C11-C12 -67°     10.78
5          C7-C8-C9-S10 165°; C8-C9-S10-C11 -171°; C9-S10-C11-C12 -172°  10.84